Enthalpies of isomers (computed, isolated molecules, 298.15 K)

C9H11ClO2Si (±2 kJ/mol):

| isomer | enthalpy above the lowest of these (kJ/mol) |
| --- | --- |
| O=C(O)[C@@H]([SiH3])Cc1ccc(Cl)cc1 | 0.0 |
| O=C(C[SiH3])OCc1ccc(Cl)cc1 | 34.8 |
| O=C(Cc1ccc(Cl)cc1)OC[SiH3] | 61.7 |
| Clc1ccc([SiH2]OC[C@@H]2CO2)cc1 | 82.3 |
| O=C(Cc1ccc(Cl)cc1)[C@@H](O)[SiH3] | 88.7 |
| Clc1ccc(CO[SiH2][C@@H]2CO2)cc1 | 101.5 |

C14H15ClO3 (±1.2 kJ/mol):

| isomer | enthalpy above the lowest of these (kJ/mol) |
| --- | --- |
| C=C[C@@H](CC(=O)O)OC/C=C/c1ccc(Cl)cc1 | 0.0 |
| C=C[C@@H](CC(=O)O)OC/C=C\c1ccc(Cl)cc1 | 0.5 |

C14H16N4O (±3 kJ/mol):

| isomer | enthalpy above the lowest of these (kJ/mol) |
| --- | --- |
| CC(=O)N[C@@H]1CCNc2nc3ccccc3nc2C1 | 0.0 |
| O=C(Nc1cnc2ccncc2c1)C1CCNCC1 | 57.6 |
| O=C(N[C@@H]1CCCc2[nH]ccc2C1)c1ncccn1 | 67.3 |
| Cc1c(CCO)cccc1[C@@H](CC#N)n1cnnc1 | 192.8 |
| CC(=O)Nc1cccc(CCCc2cnnnc2)c1 | 203.9 |
| C=Cc1ccc(CCCc2n[nH]cc2/C=N/O)cn1 | 321.3 |
| NNc1c(Oc2ccccc2)ccnc1CN1CC1 | 358.5 |
| CC(C)(C#Cc1cnon1)CCNc1cccnc1 | 481.4 |